Calculated positions (Å) and forces (eV/Å, ±0.009), distorted molecules. Atoms in the order of the SMILES, hydrogens last

COC(=O)CC(=O)O/N=C\OC(F)(F)F

Energy above the relaxed shape: 1.509 eV

atom x y z Fx Fy Fz
C1 -0.615 2.928 0.904 -0.106 -1.997 2.382
O2 -1.264 1.822 0.237 1.792 0.957 -2.584
C3 -0.823 1.745 -1.105 2.576 3.899 0.973
O4 -0.027 2.527 -1.700 -2.845 -2.418 2.757
C5 -1.450 0.646 -1.731 -1.603 -2.174 -5.301
C6 -1.937 -0.520 -0.935 5.062 0.032 0.444
O7 -3.006 -0.897 -0.803 -3.327 -1.368 0.591
O8 -0.805 -1.346 -0.323 -2.965 1.363 -0.986
N9 0.391 -0.721 -0.534 -1.471 0.999 -1.221
C10 1.270 -1.301 0.096 0.113 -3.006 2.574
O11 0.969 -2.408 0.955 0.801 2.540 -1.605
C12 2.083 -2.938 1.555 -2.203 1.292 -0.616
F13 2.782 -2.035 2.236 0.058 -0.236 0.115
F14 1.544 -3.820 2.315 0.483 -1.548 1.861
F15 2.844 -3.489 0.671 1.519 -0.722 -0.817
H16 -0.819 3.833 0.443 -0.699 1.627 -0.842
H17 -1.047 2.853 1.943 0.677 0.426 -1.100
H18 0.475 2.817 0.918 -0.292 -0.287 0.043
H19 -2.357 0.983 -2.405 1.433 -0.325 1.700
H20 -0.747 0.280 -2.579 -0.931 0.391 1.658
H21 2.252 -0.993 0.034 1.928 0.555 -0.026

CS(=O)(=O)CNC(=O)CC=[N+]=[N-]

Energy above the relaxed shape: 4.556 eV

atom x y z Fx Fy Fz
C1 1.968 0.463 -0.989 -3.228 1.076 0.767
S2 1.918 -1.337 -0.504 -5.038 10.554 0.740
O3 2.810 -1.685 -1.395 8.214 -6.690 -8.262
O4 2.239 -1.286 0.825 -0.387 -1.770 5.352
C5 0.337 -1.826 -1.049 -1.436 1.746 8.262
N6 -0.758 -1.147 -0.039 3.815 -3.029 -1.246
C7 -1.288 -0.008 -0.424 -2.714 1.699 -3.637
O8 -1.367 0.398 -1.657 0.805 -1.282 4.639
C9 -2.029 0.649 0.767 -5.005 -2.882 -5.482
C10 -1.264 1.689 1.168 2.792 7.753 1.032
N11 -0.781 1.691 2.372 -2.081 0.180 -4.952
N12 -0.318 1.636 3.357 2.571 -0.206 5.740
H13 1.588 0.665 -2.037 0.419 -0.599 1.139
H14 2.981 0.881 -0.900 -0.307 -0.679 0.282
H15 1.234 1.006 -0.285 1.296 -0.343 -1.034
H16 0.341 -2.787 -0.743 -0.595 -3.615 -0.020
H17 0.115 -1.547 -1.951 -1.015 1.328 -5.128
H18 -0.616 -1.376 0.966 -0.128 0.473 -1.301
H19 -3.110 0.865 0.288 2.198 0.202 1.029
H20 -2.295 -0.079 1.482 0.241 -0.826 1.147
H21 -1.151 2.787 0.680 -0.420 -3.087 0.931

C=C(/C=C\c1ccc(Cl)cc1)[Si](C)(C)C

Energy above the relaxed shape: 0.383 eV

atom x y z Fx Fy Fz
C1 0.730 0.592 1.768 0.764 -0.493 0.692
C2 0.478 1.074 0.538 -0.509 -0.418 0.127
C3 -0.925 1.442 0.181 0.737 -0.724 0.454
C4 -2.036 0.691 0.204 0.831 -0.557 -0.110
C5 -2.115 -0.757 0.452 -0.847 -1.003 0.661
C6 -1.133 -1.686 0.102 -0.073 0.440 0.060
C7 -1.268 -3.054 0.360 0.652 0.297 -0.606
C8 -2.413 -3.486 0.943 -1.974 -0.506 1.316
Cl9 -2.629 -5.202 1.315 0.126 0.645 -0.230
C10 -3.470 -2.598 1.339 1.436 -1.713 -0.635
C11 -3.304 -1.279 1.078 1.550 1.036 -0.940
Si12 1.833 1.341 -0.754 -0.666 -0.338 0.340
C13 1.502 0.245 -2.228 -1.330 -1.516 1.719
C14 1.767 3.113 -1.271 -0.703 -0.085 0.190
C15 3.460 0.928 0.001 0.261 -0.967 -0.174
H16 -0.034 0.452 2.560 0.346 0.166 -0.743
H17 1.755 0.263 2.064 -0.880 0.441 -0.299
H18 -1.006 2.455 -0.096 -0.413 1.177 -0.364
H19 -2.961 1.168 -0.032 -0.548 0.280 -0.088
H20 -0.232 -1.344 -0.372 0.186 0.102 -0.139
H21 -0.492 -3.755 0.055 -0.232 0.209 0.164
H22 -4.356 -3.005 1.784 -0.195 -0.039 0.158
H23 -4.058 -0.586 1.326 -0.831 0.661 0.314
H24 2.166 0.453 -3.007 1.014 0.146 -1.310
H25 0.470 0.325 -2.579 0.080 0.294 -0.092
H26 1.577 -0.840 -1.918 0.266 1.056 -0.367
H27 1.904 3.806 -0.451 -0.069 0.127 0.185
H28 0.828 3.320 -1.780 -0.186 0.093 0.160
H29 2.515 3.305 -1.994 0.995 0.245 -0.773
H30 3.524 -0.134 0.321 -0.041 0.588 -0.250
H31 3.639 1.537 0.861 0.166 0.420 0.606
H32 4.260 1.118 -0.713 0.088 -0.062 -0.027

C=CC(=C)C=C

Energy above the relaxed shape: 6.608 eV

atom x y z Fx Fy Fz
C1 2.117 -0.805 -0.404 -13.395 0.934 -3.464
C2 0.857 -0.339 0.416 11.527 -4.438 -5.842
C3 -0.356 -0.310 -0.021 -6.048 -4.717 -5.653
C4 -1.014 -1.219 -0.893 -0.010 1.107 0.802
C5 -1.141 0.718 0.134 -8.370 10.521 6.787
C6 -0.965 1.951 1.092 9.394 -9.813 -4.351
H7 2.967 -0.576 -0.113 7.794 1.614 3.162
H8 1.936 -0.737 -1.580 0.461 -0.741 2.662
H9 1.206 -0.094 1.275 1.238 1.860 5.793
H10 -0.441 -1.981 -1.239 1.565 -2.534 -0.842
H11 -2.055 -1.239 -1.312 1.185 0.856 0.937
H12 -2.364 0.606 0.044 3.301 0.099 -0.579
H13 0.295 2.021 1.388 -4.079 0.431 -0.543
H14 -1.606 2.630 1.260 -4.566 4.818 1.129

O=[N+]([O-])N1CC[C@@H](Br)C1

Energy above the relaxed shape: 0.253 eV

atom x y z Fx Fy Fz
O1 -1.729 -0.065 -2.340 -0.048 0.021 -0.035
N2 -1.569 0.652 -1.360 -0.035 -0.236 -0.163
O3 -2.035 1.770 -1.197 -0.027 0.054 -0.014
N4 -0.829 0.132 -0.345 0.023 0.928 0.114
C5 -0.220 1.124 0.598 -0.262 -5.627 2.542
C6 1.148 0.414 0.868 -0.191 0.716 -0.273
C7 0.938 -1.059 0.545 -0.239 0.220 0.007
Br8 0.092 -1.969 2.051 -0.007 0.015 -0.003
C9 0.001 -1.030 -0.650 0.068 0.151 0.052
H10 -0.176 2.048 0.219 0.176 3.290 -1.467
H11 -0.828 1.066 1.535 0.433 0.479 -0.803
H12 1.869 0.813 0.151 0.134 -0.070 0.032
H13 1.525 0.581 1.872 -0.020 0.022 -0.008
H14 1.851 -1.610 0.352 0.014 0.036 0.017
H15 0.567 -0.866 -1.571 0.011 -0.007 -0.010
H16 -0.601 -1.925 -0.761 -0.031 0.009 0.011

C[S@@](=O)[C@@H]1C[C@H]1/C=C/CC#N

Energy above the relaxed shape: 11.489 eV

atom x y z Fx Fy Fz
C1 2.689 -2.041 -1.969 -4.675 -9.210 -1.485
S2 1.716 -2.232 -0.419 3.840 1.670 0.636
O3 2.796 -1.765 0.581 -1.805 -1.124 -0.672
C4 0.770 -0.814 -0.692 0.390 3.720 2.032
C5 1.565 0.671 -0.519 -13.152 -0.646 -3.312
C6 0.380 0.049 0.498 3.407 2.965 -1.060
C7 -0.805 0.892 0.734 1.262 -2.039 -11.391
C8 -1.463 0.715 1.759 -15.104 5.124 -14.203
C9 -3.059 1.222 1.842 14.745 11.545 -8.772
C10 -3.343 1.985 0.602 -5.171 -2.227 -4.749
N11 -3.993 2.112 -0.440 3.623 0.205 4.829
H12 3.235 -1.217 -2.149 1.693 2.783 -0.260
H13 3.244 -3.152 -1.863 -0.634 3.340 -0.591
H14 1.800 -2.413 -2.922 2.744 1.594 2.561
H15 0.091 -0.926 -1.482 -0.955 0.061 -0.996
H16 2.494 0.608 -0.412 7.606 -0.340 1.322
H17 0.995 1.442 -1.390 2.197 -2.261 2.810
H18 0.730 -0.021 1.488 1.544 -1.649 0.793
H19 -1.352 1.000 -0.360 0.899 0.676 2.882
H20 -1.203 0.601 2.509 8.031 -4.440 21.635
H21 -3.028 2.411 2.508 0.674 -2.926 -0.989
H22 -3.639 0.926 2.398 -11.158 -6.819 8.977

FC(F)(F)/C=C(/C1CC1)[C@@H]1CO1

Energy above the relaxed shape: 7.332 eV

atom x y z Fx Fy Fz
F1 0.342 -0.427 2.913 2.603 -1.502 -1.176
C2 1.506 -0.890 2.063 -1.364 2.243 3.601
F3 2.453 0.084 2.362 -1.122 -1.432 -0.796
F4 2.004 -2.036 2.520 -0.700 0.781 -0.273
C5 0.970 -0.918 0.722 1.868 -2.352 -0.356
C6 0.270 0.062 0.176 3.962 -0.694 -3.505
C7 0.204 -0.036 -1.288 -4.697 3.512 -2.072
C8 -0.081 -1.201 -2.070 0.870 -3.816 -3.326
C9 -1.349 -0.550 -1.546 -1.809 -0.742 -4.046
C10 0.130 1.354 0.678 3.181 3.142 7.213
C11 -1.045 2.002 0.443 -12.328 0.431 5.169
O12 -0.110 2.640 -0.086 5.041 1.380 -3.541
H13 1.419 -1.739 0.092 -0.971 0.917 0.754
H14 0.010 0.888 -2.025 1.613 -1.356 2.526
H15 0.174 -2.270 -1.637 -0.399 2.296 -1.177
H16 0.149 -1.073 -3.423 -0.599 -0.630 4.560
H17 -1.976 -0.116 -2.607 1.659 -0.881 3.806
H18 -1.991 -1.186 -0.843 1.302 1.325 -0.787
H19 0.693 1.755 1.826 -1.648 -1.815 -3.899
H20 -1.857 1.461 -0.114 0.958 0.758 -0.110
H21 -1.857 2.626 1.483 2.578 -1.567 -2.565

C/C=C\[C@@H](C=O)P(C)C

Energy above the relaxed shape: 1.373 eV

atom x y z Fx Fy Fz
C1 -0.650 -1.837 -1.842 1.232 -0.930 -1.252
C2 0.501 -1.806 -0.944 -2.972 5.167 6.377
C3 0.474 -1.078 0.335 2.009 -3.015 -3.018
C4 -0.654 -0.332 0.907 1.216 1.092 1.784
C5 -0.754 -0.407 2.465 1.374 -0.517 -2.711
O6 0.170 -0.741 3.139 0.929 -0.270 1.073
P7 -0.481 1.556 0.638 -1.409 -0.031 -0.594
C8 -0.453 1.578 -1.203 -1.611 -0.701 -0.325
C9 1.251 1.873 0.950 -0.865 3.275 1.266
H10 -0.905 -2.890 -1.907 -0.362 -0.185 -0.650
H11 -0.325 -1.439 -2.828 -0.635 -0.373 0.417
H12 -1.484 -1.326 -1.464 -0.997 0.838 0.332
H13 1.347 -2.286 -1.141 3.350 -1.945 -1.011
H14 1.430 -1.126 0.973 -1.645 0.071 -1.044
H15 -1.614 -0.600 0.572 -1.240 -0.231 -0.872
H16 -1.676 -0.131 2.879 -1.725 0.586 0.692
H17 0.361 0.969 -1.574 -0.083 -0.708 -0.129
H18 -0.163 2.559 -1.529 -0.393 0.775 -0.118
H19 -1.494 1.264 -1.642 2.111 0.664 0.719
H20 1.467 1.638 1.962 0.100 -0.009 1.182
H21 1.880 1.299 0.414 2.145 -1.815 -2.244
H22 1.498 2.990 0.804 -0.527 -1.737 0.125